Heats of reaction (calculated, isolated molecules, 298.15 K, ±0.8 kcal/mol)

| reaction | type | reaction enthalpy (kcal/mol) | Gibbs energy of reaction (kcal/mol) |
| --- | --- | --- | --- |
| CCCNC(=O)CBr + O (water) -> CCCN + O=C(O)CBr | hydrolysis of the C(=O)-N bond | 11.0 | 9.4 |
| CCCNC(=O)CBr + Cl (hydrogen chloride) -> CCCNC(=O)CCl + Br (hydrogen bromide) | exchange of bromine for chlorine | 2.0 | 1.7 |
| CCCNC(=O)CBr + N (ammonia) -> CCCNC(=O)CN + Br (hydrogen bromide) | exchange of bromine for amino | 2.6 | 3.2 |
| CCCNC(=O)CBr + ClCl (chlorine) -> CCCNC(=O)C(Cl)Br + Cl (hydrogen chloride) | chlorination of a saturated carbon | -23.8 | -23.0 |
| OCCc1cccc(Br)c1 + Cl (hydrogen chloride) -> OCCc1cccc(Cl)c1 + Br (hydrogen bromide) | exchange of bromine for chlorine | 1.1 | 1.0 |
| OCCc1cccc(Br)c1 -> O=CCc1cccc(Br)c1 + [H][H] (hydrogen) | loss of hydrogen from the alcohol | 18.7 | 9.5 |
| OCCc1cccc(Br)c1 + O[N+](=O)[O-] (nitric acid) -> O=[N+]([O-])c1ccc(CCO)cc1Br + O (water) | nitration of the aromatic ring with nitric acid | -23.2 | -21.9 |
| OCCc1cccc(Br)c1 + C (methane) -> CCO (ethanol) + Cc1cccc(Br)c1 | exchange of groups with methane | 3.5 | 0.5 |
| CC(=O)c1cc(Cc2ccccc2)oc1[N+](=O)[O-] + NO (hydroxylamine) -> CC(=NO)c1cc(Cc2ccccc2)oc1[N+](=O)[O-] + O (water) | oxime formation | -12.8 | -10.9 |
| CC(=O)c1cc(Cc2ccccc2)oc1[N+](=O)[O-] + O[N+](=O)[O-] (nitric acid) -> CC(=O)c1c([N+](=O)[O-])oc(Cc2ccccc2)c1[N+](=O)[O-] + O (water) | nitration of the aromatic ring with nitric acid | -23.8 | -22.1 |
| CC(=O)c1cc(Cc2ccccc2)oc1[N+](=O)[O-] + ClCl (chlorine) -> O=C(CCl)c1cc(Cc2ccccc2)oc1[N+](=O)[O-] + Cl (hydrogen chloride) | chlorination of a saturated carbon | -25.1 | -24.1 |
| CC(=O)c1cc(Cc2ccccc2)oc1[N+](=O)[O-] + 3 [H][H] (hydrogen) -> CC(=O)c1cc(Cc2ccccc2)oc1N + 2 O (water) | reduction of the nitro group with hydrogen | -126.1 | -123.0 |
| CC(C)CNC(=O)c1cccc(C(C)C)c1 + ClCl (chlorine) -> CC(C)CNC(=O)c1cc(C(C)C)ccc1Cl + Cl (hydrogen chloride) | chlorination of the aromatic ring | -27.7 | -26.9 |
| CC(C)CNC(=O)c1cccc(C(C)C)c1 + O[N+](=O)[O-] (nitric acid) -> CC(C)CNC(=O)c1ccc([N+](=O)[O-])c(C(C)C)c1 + O (water) | nitration of the aromatic ring with nitric acid | -26.6 | -24.8 |
| CC(C)CNC(=O)c1cccc(C(C)C)c1 + ClCl (chlorine) -> CC(C)CNC(=O)c1cccc(C(C)(C)Cl)c1 + Cl (hydrogen chloride) | chlorination of a saturated carbon | -31.1 | -29.7 |
| CC(C)CNC(=O)c1cccc(C(C)C)c1 + ClCl (chlorine) -> CC(C)c1cccc(C(=O)NCC(C)(C)Cl)c1 + Cl (hydrogen chloride) | chlorination of a saturated carbon | -34.9 | -33.4 |